Calculated torsional energies (gas phase, the rest relaxed at each angle, atoms numbered as in the SMILES, hydrogens last, ±0.4 kJ/mol)

O=C=CC(F)(F)F:

| C2-C3-C4-F5 angle (degrees) | energy (kJ/mol) |
| --- | --- |
| 0 | 0.0 |
| 30 | 2.7 |
| 60 | 6.5 |
| 90 | 2.8 |
| 120 | 0.0 |
| 150 | 2.6 |
| 180 | 6.5 |
| 210 | 2.6 |
| 240 | 0.0 |
| 270 | 2.8 |
| 300 | 6.5 |
| 330 | 2.7 |

CC(C)(C)c1c[nH]c2ccccc12:

| C1-C2-C5-C6 angle (degrees) | energy (kJ/mol) |
| --- | --- |
| 0 | 0.0 |
| 30 | 8.5 |
| 60 | 12.2 |
| 90 | 8.3 |
| 120 | 0.0 |
| 150 | 8.6 |
| 180 | 12.2 |
| 210 | 8.6 |
| 240 | 0.0 |
| 270 | 8.3 |
| 300 | 12.2 |
| 330 | 8.5 |